Computed acidities (gas phase, 298.15 K, machine-learned potential, ±1.9 kJ/mol)

**C=CC(F)S(C)=O**

| ion formed | atom | deprotonation enthalpy (kJ/mol) |
| --- | --- | --- |
| C=C[C-](F)S(C)=O | C | 1506.4 |
| C=CC(F)S([CH2-])=O | C | 1538.9 |

**O=C(O)CC(O)CO**

| ion formed | atom | deprotonation enthalpy (kJ/mol) |
| --- | --- | --- |
| O=C([O-])CC(O)CO | O | 1384.3 |
| O=C(O)[CH-]C(O)CO | C | 1482.9 |

**O=P(O)(O)OCF**

| ion formed | atom | deprotonation enthalpy (kJ/mol) |
| --- | --- | --- |
| O=P([O-])(O)OCF | O | 1348.2 |

**CC1NC(=O)NC1=O**

| ion formed | atom | deprotonation enthalpy (kJ/mol) |
| --- | --- | --- |
| CC1NC(=O)[N-]C1=O | N | 1431.0 |
| CC1[N-]C(=O)NC1=O | N | 1452.1 |
| C[c-]1[nH]c(=O)[nH]c1=O | C | 1507.0 |

**C#CC1(F)CCNC1**

| ion formed | atom | deprotonation enthalpy (kJ/mol) |
| --- | --- | --- |
| [C-]#CC1(F)CCNC1 | C | 1545.8 |
| C#CC1(F)CC[N-]C1 | N | 1599.9 |

**CC=CCOS(=O)(=O)O**

| ion formed | atom | deprotonation enthalpy (kJ/mol) |
| --- | --- | --- |
| CC=CCOS(=O)(=O)[O-] | O | 1310.3 |

**C#Cc1csc(C=C)n1**

| ion formed | atom | deprotonation enthalpy (kJ/mol) |
| --- | --- | --- |
| [C-]#Cc1csc(C=C)n1 | C | 1542.6 |